# Geometry, calculated (gas phase, Å, at the energy minimum)

## CO[C@](O)(CN)C[C@H]1CO1, C6H13NO3

Rotational constants (GHz): 1.983, 0.917, 0.735

23
CO[C@](O)(CN)C[C@H]1CO1 C6H13NO3
C -0.859 0.260 -0.536
C -0.301 1.254 -1.509
C 1.116 0.456 1.063
H 0.515 0.947 1.831
H 0.442 0.872 -2.198
O -0.360 -1.322 1.236
H -0.892 2.889 -2.870
H -2.046 2.592 -1.472
H -1.530 0.766 0.159
H -1.434 -0.481 -1.093
H 1.825 -1.353 -0.188
C -1.065 2.434 -1.904
H 1.893 -0.920 2.352
H -1.299 -3.073 1.558
H 1.520 1.220 0.403
C 0.216 -0.471 0.255
O 0.989 -1.198 -0.656
N 2.218 -0.350 1.583
H 2.967 0.235 1.921
O 0.020 2.550 -0.979
H -0.651 -2.895 -0.085
H -2.130 -2.027 0.399
C -1.154 -2.381 0.734

## CO[C@](O)(CN)C[C@@H]1CO1, C6H13NO3

Rotational constants (GHz): 2.012, 0.949, 0.811

23
CO[C@](O)(CN)C[C@@H]1CO1 C6H13NO3
H -3.044 -1.875 0.131
O 0.676 1.021 -1.318
H 2.748 0.975 -1.093
H -0.066 1.863 1.534
N 0.440 -0.203 2.146
O -0.950 -2.239 0.200
H -1.781 0.190 0.662
C -1.227 0.182 -0.276
C 0.141 0.816 -0.041
H -0.580 -1.374 -1.698
H 2.083 1.979 -2.390
H 1.135 -0.464 2.831
C -2.208 -2.189 -0.483
H -2.393 -3.019 -1.151
C -1.162 -1.220 -0.797
C 1.942 1.660 -1.362
C 1.054 -0.050 0.828
H 1.251 -0.996 0.318
H -1.750 0.825 -0.984
H 1.997 0.480 0.952
H -0.235 -0.957 2.111
H 1.962 2.529 -0.707
O -0.032 2.066 0.589